Relaxed molecules: computed positions (Å); atoms in the order of the SMILES, hydrogens last

19
C7H10OS
C 1.287 1.636 0.796
C 1.912 0.462 0.945
S 3.677 0.395 0.834
C 1.226 -0.788 1.301
C 0.183 -1.304 0.642
C -0.446 -0.733 -0.586
C -1.721 0.056 -0.327
C -2.560 0.353 -1.543
O -2.029 0.439 0.778
H 0.227 1.710 0.998
H 1.830 2.530 0.523
H 3.755 -0.868 0.399
H 1.631 -1.329 2.149
H -0.247 -2.223 1.022
H -0.677 -1.524 -1.303
H 0.239 -0.044 -1.087
H -3.019 -0.571 -1.898
H -3.333 1.070 -1.293
H -1.936 0.734 -2.351

SMILES: C=C(S)/C=C\CC(C)=O

---

23
C9H11NO2
C -2.272 0.375 3.223
C -1.232 -0.366 2.431
O -0.066 -0.390 2.755
C -1.721 -1.107 1.200
C -0.616 -1.270 0.178
C -0.190 0.061 -0.390
O -0.753 1.096 -0.090
C 0.957 0.033 -1.339
C 1.441 1.167 -1.843
C 2.599 1.272 -2.791
C 3.152 -0.025 -3.177
N 3.569 -1.063 -3.465
H -1.855 0.720 4.164
H -2.608 1.228 2.632
H -3.141 -0.259 3.402
H -2.573 -0.579 0.774
H -2.079 -2.084 1.537
H 0.261 -1.739 0.627
H -0.925 -1.910 -0.653
H 1.388 -0.927 -1.592
H 0.979 2.101 -1.549
H 3.394 1.870 -2.341
H 2.291 1.801 -3.696

SMILES: CC(=O)CCC(=O)/C=C/CC#N